# Calculated conformers (isolated molecules, atoms numbered as in the SMILES, hydrogens last, ±0.004 eV)

## CC(=N)OCCl

conformer,shape,ΔE (eV)
1,C1-C2-O4-C5 179°; C2-O4-C5-Cl6 -178°,0.000
2,C1-C2-O4-C5 -180°; C2-O4-C5-Cl6 180°,0.040
3,C1-C2-O4-C5 -174°; C2-O4-C5-Cl6 -77°,0.042
4,C1-C2-O4-C5 -18°; C2-O4-C5-Cl6 -75°,0.133
5,C1-C2-O4-C5 180°; C2-O4-C5-Cl6 179°,0.169

## C=C(C)COC(=N)Cc1ccncc1

conformer,shape,ΔE (eV)
1,C1-C2-C4-O5 -122°; C2-C4-O5-C6 -178°; C4-O5-C6-N7 1°; O5-C6-C8-C9 177°; C6-C8-C9-C10 -87°,0.000
2,C1-C2-C4-O5 2°; C2-C4-O5-C6 -180°; C4-O5-C6-N7 0°; O5-C6-C8-C9 179°; C6-C8-C9-C10 -88°,0.006
3,C1-C2-C4-O5 -123°; C2-C4-O5-C6 -172°; C4-O5-C6-N7 -3°; O5-C6-C8-C9 -63°; C6-C8-C9-C10 -91°,0.022
4,C1-C2-C4-O5 -122°; C2-C4-O5-C6 -174°; C4-O5-C6-N7 -2°; O5-C6-C8-C9 -65°; C6-C8-C9-C10 -93°,0.023
5,C1-C2-C4-O5 -126°; C2-C4-O5-C6 -171°; C4-O5-C6-N7 -4°; O5-C6-C8-C9 -63°; C6-C8-C9-C10 114°,0.029